**Conformers (computed, gas phase, atoms numbered as in the SMILES, hydrogens last, ±0.1 kcal/mol)**

NC(=O)[C@@H]1CS[C@H](C(=O)N[C@@H]2CCC[C@H]2OC(F)(F)F)C1

conformer,shape,relative energy (kcal/mol)
1,H22-N1-C2-O3 8°; N1-C2-C4-C5 167°; S6-C7-C8-O9 -166°; C7-C8-N10-C11 -177°; C8-N10-C11-C12 -164°,0.00
2,H22-N1-C2-O3 160°; N1-C2-C4-C5 130°; S6-C7-C8-O9 -112°; C7-C8-N10-C11 -173°; C8-N10-C11-C12 -178°; hydrogen bond N1-H···O9 1.93 Å,2.10
3,H22-N1-C2-O3 176°; N1-C2-C4-C5 -130°; S6-C7-C8-O9 163°; C7-C8-N10-C11 -176°; C8-N10-C11-C12 -175°,3.47
4,H22-N1-C2-O3 2°; N1-C2-C4-C5 -134°; S6-C7-C8-O9 163°; C7-C8-N10-C11 -171°; C8-N10-C11-C12 -88°,4.81

NC(=O)[C@@H]1CS[C@@H]([C@@H](N)C(=O)Nc2ncn[nH]2)[C@@H](Cl)[C@H]1C(=O)O

conformer,shape,relative energy (kcal/mol)
1,H24-N1-C2-O3 12°; N1-C2-C4-C5 -103°; S6-C7-C8-N9 -65°; C7-C8-N9-H31 -175°; C7-C8-C10-O11 144°; C2 on C4 equatorial; C8 on C7 equatorial; Cl19 on C18 axial; C21 on C20 equatorial; hydrogen bond N17-H···O11 2.10 Å,0.00
2,H24-N1-C2-O3 10°; N1-C2-C4-C5 74°; S6-C7-C8-N9 52°; C7-C8-N9-H31 -71°; C7-C8-C10-O11 32°; hydrogen bond N17-H···O11 2.13 Å,1.34
3,H24-N1-C2-O3 -1°; N1-C2-C4-C5 47°; S6-C7-C8-N9 -174°; C7-C8-N9-H31 82°; C7-C8-C10-O11 -72°; hydrogen bond N17-H···O11 2.12 Å,4.73
4,H24-N1-C2-O3 -5°; N1-C2-C4-C5 -68°; S6-C7-C8-N9 -42°; C7-C8-N9-H31 -49°; C7-C8-C10-O11 96°; hydrogen bond N17-H···O11 2.11 Å,4.76
5,H24-N1-C2-O3 158°; N1-C2-C4-C5 72°; S6-C7-C8-N9 -178°; C7-C8-N9-H31 -82°; C7-C8-C10-O11 -27°; hydrogen bond N17-H···O11 2.13 Å,5.57

NC(=O)[C@@H]1CS[C@@H]([C@H](N)C(=O)Nc2ncn[nH]2)[C@@H](Cl)[C@H]1C(=O)O

conformer,shape,relative energy (kcal/mol)
1,H24-N1-C2-O3 158°; N1-C2-C4-C5 -101°; S6-C7-C8-N9 42°; C7-C8-N9-H31 155°; C7-C8-C10-O11 -66°; C2 on C4 equatorial; C8 on C7 equatorial; Cl19 on C18 axial; C21 on C20 equatorial; hydrogen bond N17-H···O11 2.12 Å,0.00
2,H24-N1-C2-O3 -166°; N1-C2-C4-C5 27°; S6-C7-C8-N9 50°; C7-C8-N9-H31 -41°; C7-C8-C10-O11 -33°; hydrogen bond N17-H···O11 2.13 Å; hydrogen bond O23-H···O3 1.69 Å,3.48
3,H24-N1-C2-O3 -166°; N1-C2-C4-C5 -171°; S6-C7-C8-N9 -168°; C7-C8-N9-H31 114°; C7-C8-C10-O11 130°; hydrogen bond N1-H···O22 2.07 Å; hydrogen bond N9-H···O11 2.10 Å; hydrogen bond N17-H···O11 2.13 Å,5.72
4,H24-N1-C2-O3 12°; N1-C2-C4-C5 -101°; S6-C7-C8-N9 158°; C7-C8-N9-H31 163°; C7-C8-C10-O11 -138°; C2 on C4 equatorial; C8 on C7 equatorial; Cl19 on C18 axial; C21 on C20 equatorial; hydrogen bond N17-H···O11 2.10 Å,5.88

NC(=O)[C@@H]1CS[C@H](OC(=O)c2cn[nH]n2)C[C@H](N)C1

conformer,shape,relative energy (kcal/mol)
1,H20-N1-C2-O3 7°; N1-C2-C4-C5 98°; S6-C7-O8-C9 84°; C7-O8-C9-O10 7°; O8-C9-C11-C12 -178°; hydrogen bond N1-H···N18 1.97 Å,0.00
2,H20-N1-C2-O3 -178°; N1-C2-C4-C5 -119°; S6-C7-O8-C9 74°; C7-O8-C9-O10 3°; O8-C9-C11-C12 -180°,1.93
3,H20-N1-C2-O3 176°; N1-C2-C4-C5 -117°; S6-C7-O8-C9 76°; C7-O8-C9-O10 4°; O8-C9-C11-C12 -180°,2.27
4,H20-N1-C2-O3 -180°; N1-C2-C4-C5 -136°; S6-C7-O8-C9 147°; C7-O8-C9-O10 1°; O8-C9-C11-C12 2°,3.12

NC(=O)[C@@H]1CS[C@@H]2CC[C@@H](C(=O)N[C@@H]3C[C@@H]4SCCC[C@@]4(O)N3)[C@H]21

conformer,shape,relative energy (kcal/mol)
1,H25-N1-C2-O3 -164°; N1-C2-C4-C5 -134°; C9-C10-C11-O12 21°; C10-C11-N13-C14 -177°; C11-N13-C14-C15 -178°; C15 on C16 equatorial; O22 on C21 axial; N23 on C21 equatorial; hydrogen bond N1-H···O22 1.93 Å,0.00
2,H25-N1-C2-O3 6°; N1-C2-C4-C5 -159°; C9-C10-C11-O12 -168°; C10-C11-N13-C14 170°; C11-N13-C14-C15 -84°; C15 on C16 equatorial; O22 on C21 axial; N23 on C21 equatorial; hydrogen bond N1-H···O12 1.92 Å; hydrogen bond N13-H···O22 2.17 Å,0.47
3,H25-N1-C2-O3 18°; N1-C2-C4-C5 -50°; C9-C10-C11-O12 26°; C10-C11-N13-C14 -179°; C11-N13-C14-C15 -148°; C15 on C16 equatorial; O22 on C21 axial; N23 on C21 equatorial; hydrogen bond N13-H···O3 2.20 Å,1.91
4,H25-N1-C2-O3 8°; N1-C2-C4-C5 -149°; C9-C10-C11-O12 144°; C10-C11-N13-C14 -179°; C11-N13-C14-C15 -99°; C15 on C16 equatorial; O22 on C21 axial; N23 on C21 equatorial; hydrogen bond N1-H···O12 2.00 Å; hydrogen bond N13-H···O22 2.20 Å,2.79
5,H25-N1-C2-O3 172°; N1-C2-C4-C5 -148°; C9-C10-C11-O12 99°; C10-C11-N13-C14 175°; C11-N13-C14-C15 -94°; C15 on C16 equatorial; O22 on C21 axial; N23 on C21 equatorial; hydrogen bond N1-H···O12 2.26 Å,5.61

NC(=O)[C@@H]1CS[C@@H]2CC[C@@H](C(=O)N[C@@H]3C[C@H]4SCCC[C@@]4(O)N3)[C@H]21

conformer,shape,relative energy (kcal/mol)
1,H25-N1-C2-O3 -176°; N1-C2-C4-C5 41°; C9-C10-C11-O12 32°; C10-C11-N13-C14 -178°; C11-N13-C14-C15 -175°; hydrogen bond O22-H···O3 1.89 Å,0.00
2,H25-N1-C2-O3 -177°; N1-C2-C4-C5 41°; C9-C10-C11-O12 31°; C10-C11-N13-C14 -177°; C11-N13-C14-C15 -175°; hydrogen bond O22-H···O3 1.89 Å,0.04
3,H25-N1-C2-O3 3°; N1-C2-C4-C5 -40°; C9-C10-C11-O12 24°; C10-C11-N13-C14 179°; C11-N13-C14-C15 143°; hydrogen bond N13-H···O3 2.04 Å; hydrogen bond O22-H···O12 1.98 Å; hydrogen bond N23-H···O12 2.26 Å,0.56
4,H25-N1-C2-O3 -177°; N1-C2-C4-C5 -48°; C9-C10-C11-O12 31°; C10-C11-N13-C14 -170°; C11-N13-C14-C15 64°; hydrogen bond N13-H···O3 2.17 Å; hydrogen bond O22-H···O12 1.82 Å,1.65
5,H25-N1-C2-O3 6°; N1-C2-C4-C5 -145°; C9-C10-C11-O12 127°; C10-C11-N13-C14 -179°; C11-N13-C14-C15 56°; hydrogen bond N1-H···O12 2.17 Å; hydrogen bond O22-H···O12 1.82 Å,4.87